Calculated bond strengths of CC(CO)CCBr (gas phase, 298.15 K, ±0.4 kcal/mol)

{"bond": "C-Br", "radicals_formed": "[CH2]CC(C)CO + bromine atom, [Br]", "bond_dissociation_enthalpy_kcal_per_mol": 72.1}
{"bond": "C-C", "radicals_formed": "C[CH]CCBr + [CH2]O", "bond_dissociation_enthalpy_kcal_per_mol": 85.7}
{"bond": "C-C", "radicals_formed": "C[CH]CO + [CH2]CBr", "bond_dissociation_enthalpy_kcal_per_mol": 86.6}
{"bond": "C-C", "radicals_formed": "methyl radical, [CH3] + OC[CH]CCBr", "bond_dissociation_enthalpy_kcal_per_mol": 89.2}
{"bond": "C-C", "radicals_formed": "[CH2]C(C)CO + [CH2]Br", "bond_dissociation_enthalpy_kcal_per_mol": 90.1}
{"bond": "C-O", "radicals_formed": "[CH2]C(C)CCBr + hydroxyl radical, [OH]", "bond_dissociation_enthalpy_kcal_per_mol": 94.8}
{"bond": "C-H", "radicals_formed": "CC([CH]O)CCBr + hydrogen atom, [H]", "bond_dissociation_enthalpy_kcal_per_mol": 95.4}
{"bond": "C-H", "radicals_formed": "CC([CH]CBr)CO + hydrogen atom, [H]", "bond_dissociation_enthalpy_kcal_per_mol": 96.6}
{"bond": "C-H", "radicals_formed": "C[C](CO)CCBr + hydrogen atom, [H]", "bond_dissociation_enthalpy_kcal_per_mol": 98.0}
{"bond": "C-H", "radicals_formed": "CC(CO)C[CH]Br + hydrogen atom, [H]", "bond_dissociation_enthalpy_kcal_per_mol": 98.5}
{"bond": "C-H", "radicals_formed": "[CH2]C(CO)CCBr + hydrogen atom, [H]", "bond_dissociation_enthalpy_kcal_per_mol": 102.1}
{"bond": "O-H", "radicals_formed": "CC(C[O])CCBr + hydrogen atom, [H]", "bond_dissociation_enthalpy_kcal_per_mol": 104.9}